Computed conformers of COC(=O)CC(=O)N(C)CCO (gas phase, atoms numbered as in the SMILES, hydrogens last, machine-learned potential, ±0.1 kcal/mol)

{"conformer": "1", "shape": "C1-O2-C3-O4 1°; O2-C3-C5-C6 121°; C3-C5-C6-O7 -66°; C5-C6-N8-C9 -174°; C6-N8-C10-C11 -95°; hydrogen bond O12-H···O4 1.92 Å", "delta_e_kcal_per_mol": 0.00}
{"conformer": "2", "shape": "C1-O2-C3-O4 -3°; O2-C3-C5-C6 -66°; C3-C5-C6-O7 103°; C5-C6-N8-C9 11°; C6-N8-C10-C11 -87°; hydrogen bond O12-H···O7 2.08 Å", "delta_e_kcal_per_mol": 0.85}
{"conformer": "3", "shape": "C1-O2-C3-O4 -3°; O2-C3-C5-C6 -54°; C3-C5-C6-O7 -57°; C5-C6-N8-C9 -177°; C6-N8-C10-C11 -97°", "delta_e_kcal_per_mol": 1.58}
{"conformer": "4", "shape": "C1-O2-C3-O4 -5°; O2-C3-C5-C6 -79°; C3-C5-C6-O7 -7°; C5-C6-N8-C9 6°; C6-N8-C10-C11 -83°; hydrogen bond O12-H···O7 1.90 Å", "delta_e_kcal_per_mol": 1.89}
{"conformer": "5", "shape": "C1-O2-C3-O4 -6°; O2-C3-C5-C6 -87°; C3-C5-C6-O7 7°; C5-C6-N8-C9 -2°; C6-N8-C10-C11 85°", "delta_e_kcal_per_mol": 2.46}